## Computed conformers of CC(C)/C=C/[C@H](C=O)C1CC1 (isolated molecules, atoms numbered as in the SMILES, hydrogens last, ±0.4 kJ/mol)

conformer	shape	ΔE (kJ/mol)
1	C1-C2-C4-C5 116°; C4-C5-C6-C7 -110°; C5-C6-C7-O8 -112°; C5-C6-C9-C10 -81°	0.0
2	C1-C2-C4-C5 -4°; C4-C5-C6-C7 -113°; C5-C6-C7-O8 -113°; C5-C6-C9-C10 -81°	1.2
3	C1-C2-C4-C5 119°; C4-C5-C6-C7 -117°; C5-C6-C7-O8 -125°; C5-C6-C9-C10 27°	2.6
4	C1-C2-C4-C5 122°; C4-C5-C6-C7 27°; C5-C6-C7-O8 -116°; C5-C6-C9-C10 -81°	2.9
5	C1-C2-C4-C5 -2°; C4-C5-C6-C7 -120°; C5-C6-C7-O8 -125°; C5-C6-C9-C10 27°	3.4